# Calculated electron affinities of radicals (gas phase, 298.15 K, ±0.019 eV)

{"radical": "CCC(C)(C)[O]", "anion": "CCC(C)(C)[O-]", "electron_affinity_ev": 1.976}
{"radical": "O=C(O)[CH]SCS", "anion": "O=C(O)[CH-]SCS", "electron_affinity_ev": 2.138}
{"radical": "OC[N]c1cccnc1", "anion": "OC[N-]c1cccnc1", "electron_affinity_ev": 2.149}
{"radical": "CC(C)[N]C(N)=O", "anion": "CC(C)[N-]C(N)=O", "electron_affinity_ev": 2.472}
{"radical": "CC(C)NC([NH])=O", "anion": "CC(C)NC([NH-])=O", "electron_affinity_ev": 2.543}
{"radical": "[O]CNc1cccnc1", "anion": "[O-]CNc1cccnc1", "electron_affinity_ev": 2.619}
{"radical": "[CH2]C(=O)n1ncnc1O", "anion": "[CH2-]C(=O)n1ncnc1O", "electron_affinity_ev": 3.067}
{"radical": "C=C(C)C([O])(C#N)CN", "anion": "C=C(C)C([O-])(C#N)CN", "electron_affinity_ev": 3.118}
{"radical": "O=C(O)CSC[S]", "anion": "O=C(O)CSC[S-]", "electron_affinity_ev": 3.186}
{"radical": "CC(=O)n1ncnc1[O]", "anion": "CC(=O)n1ncnc1[O-]", "electron_affinity_ev": 3.448}
{"radical": "CSC1=NN=N[N]1", "anion": "CSc1nnn[n-]1", "electron_affinity_ev": 3.675}